Calculated positions (Å), relaxed molecules. Atoms in the order of the SMILES, hydrogens last

**CO[C@@](O)(Cc1ccco1)C(F)F**

Aromatic bonds: C6:C7, C6:O10, C7:C8, C8:C9, C9:O10

Angles: C1–O2–C3 115°, O2–C3–O4 112°, O2–C3–C5 114°, O2–C3–C11 103°, O4–C3–C5 106°, O4–C3–C11 110°, C5–C3–C11 112°, C3–C5–C6 114°, C5–C6–C7 133°, C5–C6–O10 117°, C7–C6–O10 110°, C6–C7–C8 106°, C7–C8–C9 106°, C8–C9–O10 111°, C6–O10–C9 106°, C3–C11–F12 109°, C3–C11–F13 111°, F12–C11–F13 107°

23
CO[C@@](O)(Cc1ccco1)C(F)F
C -0.39 -2.53 -0.12
O 0.69 -1.61 0.05
C 0.79 -0.62 -0.93
O 1.01 -1.16 -2.21
C -0.45 0.27 -1.06
C -0.82 0.97 0.20
C -0.53 2.20 0.69
C -1.15 2.28 1.98
C -1.77 1.09 2.16
O -1.58 0.27 1.09
C 2.01 0.18 -0.48
F 3.13 -0.57 -0.70
F 2.14 1.31 -1.21
H -0.17 -3.37 0.54
H -1.33 -2.08 0.18
H -0.44 -2.87 -1.15
H 1.86 -1.60 -2.19
H -0.24 1.00 -1.83
H -1.27 -0.35 -1.41
H 0.06 2.95 0.19
H -1.14 3.11 2.66
H -2.37 0.68 2.96
H 1.97 0.43 0.58

**OC(O)(Cc1ccccc1)Cc1ccc(F)cc1**

Aromatic bonds: C5:C6, C5:C10, C6:C7, C7:C8, C8:C9, C9:C10, C12:C13, C12:C18, C13:C14, C14:C15, C15:C17, C17:C18

Angles: O1–C2–O3 111°, O1–C2–C4 111°, O1–C2–C11 106°, O3–C2–C4 106°, O3–C2–C11 112°, C4–C2–C11 111°, C2–C4–C5 112°, C4–C5–C6 120°, C4–C5–C10 121°, C6–C5–C10 119°, C5–C6–C7 121°, C6–C7–C8 120°, C7–C8–C9 120°, C8–C9–C10 120°, C5–C10–C9 120°, C2–C11–C12 113°, C11–C12–C13 121°, C11–C12–C18 121°, C13–C12–C18 118°, C12–C13–C14 122°, C13–C14–C15 118°, C14–C15–F16 119°, C14–C15–C17 123°, F16–C15–C17 119°, C15–C17–C18 118°, C12–C18–C17 121°

33
OC(O)(Cc1ccccc1)Cc1ccc(F)cc1
O -0.01 0.78 0.91
C 0.41 -0.20 0.00
O -0.61 -0.50 -0.91
C 0.75 -1.52 0.72
C -0.38 -2.01 1.58
C -0.42 -1.70 2.94
C -1.48 -2.11 3.74
C -2.52 -2.85 3.18
C -2.49 -3.17 1.83
C -1.43 -2.75 1.03
C 1.65 0.37 -0.70
C 1.33 1.55 -1.57
C 1.11 1.39 -2.93
C 0.77 2.46 -3.75
C 0.65 3.71 -3.16
F 0.32 4.76 -3.93
C 0.87 3.92 -1.81
C 1.20 2.83 -1.02
H -0.76 0.42 1.40
H -0.80 0.31 -1.39
H 0.99 -2.26 -0.05
H 1.63 -1.35 1.32
H 0.39 -1.12 3.37
H -1.49 -1.86 4.79
H -3.34 -3.18 3.80
H -3.29 -3.75 1.39
H -1.42 -2.99 -0.02
H 2.08 -0.43 -1.30
H 2.37 0.64 0.07
H 1.20 0.40 -3.37
H 0.59 2.35 -4.81
H 0.77 4.91 -1.40
H 1.36 2.97 0.04